# Bonds broken and formed, computed (isolated molecules, 298.15 K, bond dissociation enthalpies in kcal/mol, machine-learned potential, ±0.5 kcal/mol)

CC#CC=[O+][O-] + ClCl → Cl + [O-][O+]=CC#CCCl: ΔH -21.4 kcal/mol
  broken: H-C in CC#CC=[O+][O-] 76.1, Cl-Cl in ClCl 57.8
  formed: H-Cl in Cl 103.0, C-Cl in [O-][O+]=CC#CCCl 52.3

CC1CC(O)C(=O)O1 + C → CCC1CC(O)C(=O)O1 + [H][H]: ΔH 12.4 kcal/mol
  broken: C-H in CC1CC(O)C(=O)O1 103.2, C-H in C 104.7
  formed: C-C in CCC1CC(O)C(=O)O1 91.4, H-H in [H][H] 104.1

COC(=O)C1C=C1C=O + Cl → O=CC1=CC1C(=O)OCCl + [H][H]: ΔH 15.8 kcal/mol
  broken: C-H in COC(=O)C1C=C1C=O 99.5, Cl-H in Cl 103.0
  formed: C-Cl in O=CC1=CC1C(=O)OCCl 82.6, H-H in [H][H] 104.1